**Geometry (calculated, gas phase, Å, at the energy minimum)**

32
C13H17NO
H 0.342 2.025 2.595
C 1.194 -2.087 -0.802
O 2.190 -1.674 -1.721
C -3.210 0.936 1.851
C -2.331 1.073 0.785
C 2.964 -0.595 -1.227
H 0.556 2.526 0.056
H -0.500 1.640 -1.033
H -2.659 0.880 -0.229
H 0.235 -3.018 -2.584
C -1.019 1.464 1.029
C -0.004 -2.590 -1.614
H 3.775 -0.456 -1.939
C -0.582 -1.155 -1.565
H -1.656 -1.048 -1.433
C 1.000 0.428 -0.082
H -0.611 -3.285 -1.037
C -0.667 1.706 2.358
H -3.404 1.098 3.988
H 1.690 0.885 -2.083
H 3.402 -0.858 -0.255
C -2.746 1.196 3.133
C 0.315 -0.907 -0.325
H 2.729 1.504 -0.800
H -0.232 -1.218 0.567
C 2.112 0.654 -1.101
H -0.262 -0.572 -2.427
H 1.636 -2.733 -0.038
N -1.493 1.579 3.397
H -4.236 0.636 1.694
H 1.471 0.375 0.907
C 0.003 1.591 -0.065
SMILES: c1cncc(C[C@@H]2CCO[C@@H]3CC[C@H]23)c1

32
C13H17NO
H -0.511 -2.310 0.714
H -0.511 -2.251 3.761
H -2.234 -0.484 3.237
H 1.341 1.452 -4.488
N -0.479 3.413 -2.450
H -0.722 -0.833 -0.892
O 1.326 -2.231 1.610
C -0.052 -1.971 1.654
H 0.549 3.787 -4.191
C -0.817 0.189 -0.522
H 1.421 -1.891 -0.421
C 1.825 -1.467 0.508
C 1.511 0.036 0.579
H 0.696 -0.261 -2.788
H -1.528 -3.299 2.733
C -0.999 -2.352 2.794
C 0.286 3.021 -3.473
H -1.440 2.823 -0.734
C -0.403 -0.520 1.899
H 1.912 0.503 -0.323
C 0.013 0.383 0.753
H -0.061 1.437 1.032
H 2.056 0.456 1.426
H 0.174 -0.223 2.780
C -0.420 1.147 -1.610
H -1.870 0.338 -0.275
C 0.730 1.716 -3.637
C -0.814 2.485 -1.553
H -2.486 -1.213 1.634
C -1.762 -1.035 2.429
H 2.902 -1.614 0.501
C 0.370 0.767 -2.689
SMILES: c1cncc(C[C@@H]2CCO[C@H]3CC[C@H]23)c1

48
C15H25N5O2S
C -0.850 1.046 0.258
H 3.653 -2.474 3.938
H 2.686 -0.582 1.638
H 4.096 -2.192 2.245
C 2.018 -0.947 -1.273
N -2.325 1.611 -3.209
C -1.010 2.119 1.321
H -0.218 0.161 -2.862
H -0.204 -1.121 1.821
C -2.306 1.298 -1.782
C -0.906 1.478 -1.216
N -2.027 2.779 -4.945
C -2.792 0.919 -4.256
H 0.410 0.157 3.812
H 1.048 -3.503 -0.557
S -0.604 -1.825 -1.102
H -2.614 0.256 -1.698
C 1.964 -2.168 2.690
H -0.223 2.872 1.204
H -0.647 2.535 -1.318
H 2.718 -0.111 -1.193
H 2.050 -1.321 -2.296
H -3.013 2.979 -1.167
O 0.996 -2.736 3.169
H -1.969 2.625 1.213
C 0.148 0.607 -1.937
H -1.760 0.795 2.834
H 1.286 1.080 0.347
H -3.233 -0.058 -4.186
H 3.385 -3.741 2.750
C 0.078 -3.209 -0.167
C 0.385 0.672 2.851
H -1.633 0.297 0.421
O -3.271 2.053 -1.111
H 0.138 -3.015 0.900
C 3.371 -2.666 2.905
N -2.613 1.623 -5.351
H -0.621 -4.026 -0.334
C -0.908 1.467 2.698
C 0.616 -0.469 -0.933
H 2.357 -1.736 -0.606
H 1.010 1.220 -2.203
N 1.845 -1.059 1.912
H 1.239 1.357 2.826
N -1.849 2.781 -3.665
C 0.580 -0.367 1.740
C 0.490 0.318 0.387
H -0.971 2.219 3.485
SMILES: CS[C@@]1(C)C[C@@H]([C@@H](O)n2cnnn2)[C@@H]2CCC[C@H](NC(C)=O)[C@H]21